Calculated acidities of CC(=O)NC(O)C(=O)OCC(=O)O (gas phase, 298.15 K, machine-learned potential, ±2 kJ/mol):

ion formed                     atom  deprotonation enthalpy (kJ/mol)
CC(=O)NC(O)C(=O)OCC(=O)[O-]    O     1346.0
CC(=O)[N-]C(O)C(=O)OCC(=O)O    N     1384.4
CC(=O)NC([O-])C(=O)OCC(=O)O    O     1428.7
[CH2-]C(=O)NC(O)C(=O)OCC(=O)O  C     1442.1
CC(=O)N[C-](O)C(=O)OCC(=O)O    C     1446.1
CC(=O)NC(O)C(=O)O[CH-]C(=O)O   C     1501.4